Vibrations, computed (gas phase, harmonic)

C#CC/C=C/c1cccc(CC(C)=O)c1, C14H14O:

Vibrational wavenumbers, cm⁻¹: 17, 24, 41, 67, 84, 90, 126, 145, 170, 229, 275, 285, 325, 326, 380, 425, 447, 476, 532, 546, 564, 639, 644, 655, 678, 707, 767, 786, 814, 828, 886, 899, 916, 923, 966, 971, 991, 1000, 1017, 1032, 1050, 1051, 1114, 1161, 1178, 1189, 1240, 1246, 1264, 1287, 1314, 1335, 1343, 1354, 1376, 1395, 1470, 1472, 1476, 1482, 1487, 1522, 1630, 1653, 1711, 1772, 2179, 3031, 3041, 3058, 3060, 3111, 3121, 3157, 3163, 3165, 3173, 3180, 3180, 3201, 3464
Zero-point energy: 619.4 kJ/mol
Entropy at 298.15 K (vibrations below 60 cm^-1 counted as 60): 522.3 J/(mol K)
Rotational constants (GHz): 1.034, 0.287, 0.237

C=C[C@@H](N/C=C\CO)c1ccc(C)cc1, C13H17NO:

Vibrational wavenumbers, cm⁻¹: 20, 28, 39, 47, 74, 95, 110, 135, 167, 209, 218, 291, 321, 330, 368, 389, 412, 423, 503, 509, 564, 601, 645, 649, 680, 729, 734, 774, 812, 831, 854, 861, 933, 942, 959, 962, 984, 989, 994, 1009, 1022, 1033, 1041, 1065, 1067, 1126, 1159, 1190, 1198, 1213, 1238, 1241, 1270, 1309, 1324, 1333, 1348, 1361, 1374, 1402, 1418, 1435, 1444, 1455, 1496, 1503, 1504, 1517, 1552, 1627, 1664, 1690, 1701, 2949, 3035, 3039, 3076, 3105, 3127, 3154, 3164, 3166, 3169, 3180, 3181, 3192, 3209, 3247, 3541, 3824
Zero-point energy: 717.0 kJ/mol
Entropy at 298.15 K (vibrations below 60 cm^-1 counted as 60): 531.8 J/(mol K)
Rotational constants (GHz): 1.081, 0.304, 0.267